Distorted molecules, calculated positions (Å), relaxed positions (Å), forces (kcal/mol/Å, ±0.2) and work on the way back, half of force times distance (kcal/mol). Atoms in the order of the SMILES, hydrogens last

**CO[C@@H](O)CCO**

atom  x (Å)   y (Å)   z (Å)   x0 (Å)  y0 (Å)  z0 (Å)  Fx (kcal/mol/Å)  Fy (kcal/mol/Å)  Fz (kcal/mol/Å)  work (kcal/mol)
C1    1.100   2.100   -0.705  1.100   2.100   -0.705  -9.6             5.0              -49.5            0.0
O2    0.116   1.217   -0.200  0.116   1.217   -0.200  3.1              3.1              -3.3             0.0
C3    0.137   -0.032  -0.846  0.137   -0.032  -0.846  0.3              -0.7             0.0              0.0
O4    1.346   -0.709  -0.654  1.346   -0.709  -0.654  -0.2             0.3              -0.1             0.0
C5    -1.064  -0.811  -0.336  -1.064  -0.811  -0.336  -0.2             -0.6             -0.1             0.0
C6    -1.097  -0.940  1.171   -1.097  -0.940  1.171   0.1              0.5              0.3              0.0
O7    0.048   -1.698  1.580   0.048   -1.698  1.580   -0.1             0.1              -0.5             0.0
H8    2.103   1.713   -0.531  2.103   1.713   -0.531  -0.6             -0.2             -2.9             0.0
H9    0.975   3.045   -0.184  0.975   3.045   -0.184  -0.8             0.6              -2.0             0.0
H10   0.948   2.275   -1.886  0.961   2.259   -1.778  8.0              -8.2             57.4             3.2
H11   0.062   0.127   -1.927  0.062   0.127   -1.927  0.0              0.4              0.2              0.0
H12   1.298   -1.118  0.219   1.298   -1.118  0.219   0.1              -0.1             0.1              0.0
H13   -1.051  -1.801  -0.791  -1.051  -1.801  -0.791  -0.1             0.2              0.1              0.0
H14   -1.973  -0.300  -0.656  -1.973  -0.300  -0.656  0.2              0.0              0.1              0.0
H15   -1.074  0.050   1.626   -1.074  0.050   1.626   -0.2             -0.3             -0.1             0.0
H16   -2.010  -1.454  1.479   -2.010  -1.454  1.479   0.0              -0.1             0.0              0.0
H17   0.125   -1.647  2.534   0.125   -1.647  2.534   0.0              0.0              0.5              0.0

Sum of the work: 3.2 kcal/mol. Energy above the relaxed shape: 3.6 kcal/mol

**CN(/C=C/OC(F)(F)F)Cc1ccc(F)cc1**

atom  x (Å)   y (Å)   z (Å)   x0 (Å)  y0 (Å)  z0 (Å)  Fx (kcal/mol/Å)  Fy (kcal/mol/Å)  Fz (kcal/mol/Å)  work (kcal/mol)
C1    -0.926  1.186   -0.597  -0.950  1.171   -0.569  -39.3            -10.8            59.0             1.4
N2    0.025   0.098   -0.599  0.019   0.097   -0.614  -42.2            -8.3             -57.1            0.6
C3    0.358   -0.386  -1.867  0.356   -0.364  -1.872  -28.6            22.5             -39.8            0.4
C4    -0.207  -0.017  -3.060  -0.208  0.003   -3.026  16.5             -13.2            15.6             0.1
O5    0.232   -0.668  -4.296  0.263   -0.596  -4.203  62.4             107.4            112.7            10.1
C6    -0.671  -1.295  -4.878  -0.640  -1.343  -4.858  -51.5            -85.8            -8.2             1.2
F7    -1.779  -0.630  -5.198  -1.737  -0.651  -5.183  -0.3             -1.0             1.0              0.0
F8    -0.096  -1.781  -5.922  -0.079  -1.781  -5.971  -2.3             -20.6            -62.7            1.5
F9    -1.033  -2.391  -4.120  -1.046  -2.398  -4.149  -19.4            10.9             -7.9             0.2
C10   1.052   0.284   0.299   1.137   0.254   0.306   111.5            -57.5            14.6             5.7
C11   0.707   0.143   1.722   0.706   0.188   1.747   -38.1            29.8             57.1             1.4
C12   -0.214  -0.880  2.181   -0.149  -0.826  2.180   57.3             69.0             13.5             3.7
C13   -0.536  -0.872  3.536   -0.529  -0.918  3.512   -51.3            -86.6            -22.9            2.1
C14   -0.070  0.014   4.425   -0.039  0.020   4.404   47.3             70.9             -28.6            1.2
F15   -0.451  0.002   5.660   -0.402  -0.062  5.694   -16.3            -11.1            50.8             0.8
C16   0.778   1.076   4.044   0.807   1.039   4.013   -3.6             -32.6            -94.0            2.0
C17   1.148   1.211   2.634   1.173   1.116   2.672   -75.0            -125.5           49.0             6.0
H18   -1.894  0.863   -1.018  -1.871  0.852   -1.056  14.9             6.1              -10.4            0.3
H19   -0.514  2.091   -1.036  -0.584  2.076   -1.072  -3.9             4.6              -2.9             0.2
H20   -1.248  1.351   0.516   -1.172  1.408   0.468   22.0             2.1              -43.9            1.9
H21   1.094   -1.137  -1.967  1.140   -1.110  -1.898  19.0             -15.0            10.7             0.6
H22   -1.012  0.684   -3.196  -0.976  0.746   -3.162  1.6              1.5              -2.8             0.0
H23   1.641   1.198   0.155   1.668   1.199   0.127   -3.9             4.7              -3.4             0.0
H24   1.874   -0.591  0.124   1.842   -0.552  0.097   -39.3            41.9             0.7              1.4
H25   -0.585  -1.598  1.505   -0.527  -1.540  1.460   -9.2             -15.8            -12.8            -0.4
H26   -1.210  -1.720  3.894   -1.191  -1.695  3.862   20.6             32.4             -6.9             0.7
H27   1.166   1.752   4.715   1.163   1.753   4.741   12.0             29.9             36.4             0.5
H28   1.839   1.863   2.281   1.830   1.913   2.346   39.1             50.3             -16.8            0.5

Sum of the work: 44.1 kcal/mol. Energy above the relaxed shape: 44.4 kcal/mol

**CS(=O)(=O)/C=C\OCCC#N**

atom  x (Å)   y (Å)   z (Å)   x0 (Å)  y0 (Å)  z0 (Å)  Fx (kcal/mol/Å)  Fy (kcal/mol/Å)  Fz (kcal/mol/Å)  work (kcal/mol)
C1    0.626   -2.723  0.325   0.700   -2.791  0.289   68.6             -100.1           -101.5           7.8
S2    0.583   -1.846  -1.173  0.546   -1.819  -1.174  -41.3            46.2             -16.8            1.4
O3    0.529   -2.705  -2.331  0.518   -2.699  -2.303  2.2              2.9              25.9             0.4
O4    1.553   -0.784  -1.128  1.519   -0.768  -1.106  2.5              -10.9            3.2              -0.1
C5    -1.064  -1.069  -1.046  -1.057  -1.108  -1.065  2.6              -2.2             -0.2             0.1
C6    -1.403  -0.123  -0.120  -1.371  -0.185  -0.156  78.3             -78.0            -45.7            4.5
O7    -0.508  0.139   0.845   -0.541  0.122   0.863   -0.9             8.1              13.2             0.1
C8    -0.357  1.497   1.162   -0.440  1.514   1.144   -92.7            52.3             -6.2             4.3
C9    0.466   2.211   0.132   0.494   2.169   0.131   72.6             -64.6            -30.5            2.4
C10   0.686   3.602   0.403   0.651   3.589   0.434   -13.6            -186.0           -41.6            0.8
N11   0.736   4.658   0.686   0.740   4.707   0.714   13.1             196.8            50.0             5.5
H12   1.661   -3.218  0.210   1.698   -3.224  0.256   -31.5            12.3             12.5             -0.3
H13   0.607   -2.158  1.122   0.591   -2.140  1.152   -6.4             71.5             88.7             2.0
H14   -0.092  -3.515  0.292   -0.055  -3.571  0.274   -12.6            -6.4             1.6              -0.1
H15   -1.724  -1.504  -1.808  -1.758  -1.423  -1.822  0.5              13.8             11.0             0.5
H16   -2.305  0.334   -0.161  -2.325  0.334   -0.167  -60.6            37.5             7.4              0.6
H17   -1.432  2.079   1.165   -1.430  1.975   1.122   47.7             -36.7            1.8              1.9
H18   -0.028  1.593   2.174   -0.037  1.591   2.149   15.5             -2.3             8.8              -0.2
H19   0.092   2.074   -0.913  0.095   2.059   -0.878  -0.5             2.3              22.1             0.4
H20   1.483   1.557   0.121   1.461   1.671   0.148   -43.4            43.3             -3.8             2.9

Sum of the work: 34.8 kcal/mol. Energy above the relaxed shape: 35.0 kcal/mol

**CO[C@@H](C)C=O**

atom  x (Å)   y (Å)   z (Å)   x0 (Å)  y0 (Å)  z0 (Å)  Fx (kcal/mol/Å)  Fy (kcal/mol/Å)  Fz (kcal/mol/Å)  work (kcal/mol)
C1    -0.101  1.819   0.773   -0.047  1.834   0.747   61.8             12.7             10.2             1.6
O2    0.204   0.994   -0.293  0.217   0.992   -0.358  18.4             0.2              -43.9            1.5
C3    -0.237  -0.300  -0.139  -0.272  -0.315  -0.157  -63.4            -21.7            -13.2            1.4
C4    -0.207  -1.074  -1.501  -0.177  -1.055  -1.476  27.7             -34.0            63.1             0.9
C5    0.605   -1.051  0.833   0.576   -1.037  0.873   -54.2            -43.4            62.4             1.7
O6    0.120   -1.914  1.613   0.156   -1.883  1.622   43.0             50.2             -50.5            1.3
H7    -1.133  1.961   0.905   -1.123  1.926   0.917   -34.9            -2.1             10.2             -0.1
H8    0.444   1.420   1.655   0.421   1.462   1.662   -18.1            11.4             1.5              0.5
H9    0.360   2.775   0.500   0.366   2.809   0.510   -5.3             -2.1             7.9              0.0
H10   -1.341  -0.199  0.197   -1.306  -0.294  0.203   36.0             -19.3            -3.6             1.5
H11   -0.760  -0.542  -2.165  -0.765  -0.533  -2.228  -41.6            32.7             -46.3            1.7
H12   -0.601  -2.130  -1.391  -0.551  -2.070  -1.366  12.2             30.5             -0.3             1.2
H13   0.813   -1.071  -1.863  0.859   -1.091  -1.811  6.0              -6.4             -1.4             0.2
H14   1.634   -0.692  0.854   1.645   -0.748  0.862   12.3             -8.8             3.8              0.3

Sum of the work: 13.8 kcal/mol. Energy above the relaxed shape: 13.9 kcal/mol